Enthalpies of isomers, computed (isolated molecules, 298.15 K, ±1.4 kJ/mol)

C8H15NS

{"isomer": "N[C@@H]1C[C@@H]2CCCC[C@H]2S1", "delta_h_relative_to_the_lowest_isomer_listed_kj_per_mol": 0.0}
{"isomer": "C1CN[C@@H]2CCSC[C@H]2C1", "delta_h_relative_to_the_lowest_isomer_listed_kj_per_mol": 20.3}
{"isomer": "C1CN[C@@H]2CSCC[C@H]2C1", "delta_h_relative_to_the_lowest_isomer_listed_kj_per_mol": 23.5}
{"isomer": "C1C[C@@H]2CCNCS[C@@H]2C1", "delta_h_relative_to_the_lowest_isomer_listed_kj_per_mol": 64.4}
{"isomer": "CC(C)[C@@]12CCS[C@@H]1NC2", "delta_h_relative_to_the_lowest_isomer_listed_kj_per_mol": 103.0}

C11H22N2O

{"isomer": "CC(=O)N[C@@H]1CCC[C@H](N(C)C)[C@H]1C", "delta_h_relative_to_the_lowest_isomer_listed_kj_per_mol": 0.0}
{"isomer": "CC(=O)N[C@@H]1CCC[C@H](N(C)C)[C@@H]1C", "delta_h_relative_to_the_lowest_isomer_listed_kj_per_mol": 8.5}
{"isomer": "CC(=O)N[C@@H]1CCC[C@@H](N(C)C)[C@H]1C", "delta_h_relative_to_the_lowest_isomer_listed_kj_per_mol": 10.9}